# Calculated tautomers (gas phase, 298.15 K, ±0.02 eV)

tautomer A: tautomer B, ΔH (A to B) (eV), ΔG (A to B) (eV)
- OC1=C(Cl)CC(F)O1: O=C1OC(F)CC1Cl, -0.942, -0.931
- C=C(O)Nc1ccccc1Br: CC(=O)Nc1ccccc1Br, -1.064, -1.087
- CC(O)=Nc1ccccc1Br: CC(=O)Nc1ccccc1Br, -0.459, -0.479
- CC1(Br)CN(C=C(O)C2(NN)CCCSC2)C1: CC1(Br)CN(CC(=O)C2(NN)CCCSC2)C1, -0.312, -0.340